Reaction enthalpies from bond strengths, calculated (gas phase, 298.15 K, bond dissociation enthalpies in kJ/mol, ±2 kJ/mol)

C=CCNC(=O)OCC + hydrogen fluoride, F -> C=CCF + CCOC(N)=O
Broken: C-N in C=CCNC(=O)OCC 339.1, F-H in hydrogen fluoride, F 570.3
Formed: C-F in C=CCF 407.0, N-H in CCOC(N)=O 471.5
ΔH = 909.4 - 878.5 = 30.9 kJ/mol

ONC1(F)CCCC1 + chlorine, ClCl -> hydrogen chloride, Cl + ONC1(F)CCCC1Cl
Broken: H-C in ONC1(F)CCCC1 411.9, Cl-Cl in chlorine, ClCl 242.0
Formed: H-Cl in hydrogen chloride, Cl 431.1, C-Cl in ONC1(F)CCCC1Cl 348.3
ΔH = 653.9 - 779.4 = -125.5 kJ/mol